**Calculated reaction enthalpies from bond strengths (gas phase, 298.15 K, bond dissociation enthalpies in kJ/mol, from a machine-learned potential, ±2 kJ/mol)**

COCC=CC=NCCl + hydrogen chloride (Cl) → COCCl + C=CC=NCCl
Broken: C-C in COCC=CC=NCCl 415.8, Cl-H in hydrogen chloride (Cl) 431.1
Formed: C-Cl in COCCl 349.0, C-H in C=CC=NCCl 471.3
ΔH = 846.9 - 820.3 = 26.6 kJ/mol